A relaxed molecule: computed positions (pm); atoms in the order of the SMILES, hydrogens last

23
C7H14SSi
C -71.4 -234.0 19.2
Si -79.2 -52.4 62.3
C -145.1 44.3 -83.1
C -187.6 -26.7 212.1
C 94.5 9.5 102.7
C 187.4 -2.8 -14.7
C 226.0 97.3 -89.9
C 260.9 198.7 -164.7
S 171.0 260.4 -304.0
H -9.5 -251.3 -69.0
H -171.0 -273.1 -2.4
H -29.9 -292.6 101.3
H -248.8 17.7 -104.3
H -86.4 23.4 -172.8
H -141.0 151.7 -64.6
H -194.4 79.0 238.0
H -148.4 -79.9 298.8
H -288.9 -63.1 193.8
H 133.2 -47.8 187.4
H 87.7 113.8 134.1
H 221.3 -102.6 -40.9
H 351.6 254.6 -145.6
H 68.2 175.5 -293.8

SMILES: C[Si](C)(C)CC=C=CS